Computed reaction enthalpies from bond strengths (isolated molecules, 298.15 K, bond dissociation enthalpies in kJ/mol, from a machine-learned potential, ±2 kJ/mol):

NCn1nnc(Cl)n1 + S → NS + Cn1nnc(Cl)n1; broken N-C in NCn1nnc(Cl)n1 355, S-H in S 380; formed N-S in NS 279, C-H in Cn1nnc(Cl)n1 402; ΔH 735 - 681 = 54 kJ/mol